Relaxed molecules, calculated positions (Å). Atoms in the order of the SMILES, hydrogens last

29
C12H12BrF3O
C -1.647 -2.975 -2.220
C -0.318 -3.026 -1.520
O 0.182 -4.057 -1.134
C 0.378 -1.693 -1.267
Br 1.091 -1.125 -3.008
C 1.476 -1.782 -0.234
C 2.153 -0.445 0.077
C 1.174 0.599 0.542
C 0.751 1.614 -0.315
C -0.187 2.552 0.100
C -0.713 2.479 1.384
C -1.762 3.462 1.809
F -1.818 3.598 3.137
F -1.547 4.676 1.290
F -2.985 3.082 1.405
C -0.300 1.475 2.253
C 0.638 0.544 1.830
H -1.959 -3.980 -2.487
H -2.381 -2.537 -1.541
H -1.598 -2.344 -3.105
H -0.356 -0.925 -1.025
H 2.212 -2.515 -0.559
H 1.018 -2.181 0.675
H 2.904 -0.616 0.849
H 2.675 -0.087 -0.810
H 1.160 1.671 -1.315
H -0.505 3.339 -0.570
H -0.703 1.430 3.254
H 0.963 -0.232 2.511

Bonds of each atom but hydrogen, with their lengths:
C1: C2 1.503, H18 1.086, H19 1.092, H20 1.088
C2: C1 1.503, O3 1.209, C4 1.525
O3: C2 1.209
C4: C2 1.525, Br5 1.965, C6 1.510, H21 1.090
Br5: C4 1.965
C6: C4 1.510, C7 1.531, H22 1.088, H23 1.093
C7: C6 1.531, C8 1.505, H24 1.091, H25 1.090
C8: C7 1.505, C9 1.394, C17 1.396
C9: C8 1.394, C10 1.390, H26 1.082
C10: C9 1.390, C11 1.389, H27 1.081
C11: C10 1.389, C12 1.499, C16 1.391
C12: C11 1.499, F13 1.336, F14 1.338, F15 1.343
F13: C12 1.336
F14: C12 1.338
F15: C12 1.343
C16: C11 1.391, C17 1.388, H28 1.080
C17: C8 1.396, C16 1.388, H29 1.082

Double bond: C2=O3
Aromatic bonds: C8:C9, C8:C17, C9:C10, C10:C11, C11:C16, C16:C17

C4 [C@H]: H21, Br5, C6 anticlockwise seen from C2

SMILES: CC(=O)[C@H](Br)CCc1ccc(C(F)(F)F)cc1

---

21
C8H8N2O3
C 0.479 -0.424 2.821
C 0.615 -1.200 1.517
N 2.084 -1.462 1.337
O 2.373 -2.628 1.424
C 0.141 -0.429 0.319
C -0.922 -0.909 -0.444
C -1.377 -0.206 -1.552
C -0.739 0.977 -1.886
N -1.210 1.729 -3.057
O -2.127 1.248 -3.706
O -0.656 2.788 -3.309
C 0.329 1.476 -1.158
C 0.766 0.765 -0.050
H -0.567 -0.183 2.996
H 0.850 -1.015 3.657
H 1.044 0.505 2.774
H 0.113 -2.166 1.579
H -1.400 -1.840 -0.170
H -2.200 -0.560 -2.152
H 0.799 2.398 -1.462
H 1.604 1.134 0.522

Bonds of each atom but hydrogen, with their lengths:
C1: C2 1.524, H14 1.088, H15 1.089, H16 1.088
C2: C1 1.524, N3 1.503, C5 1.501, H17 1.090
N3: C2 1.503, O4 1.204
O4: N3 1.204
C5: C2 1.501, C6 1.394, C13 1.397
C6: C5 1.394, C7 1.389, H18 1.082
C7: C6 1.389, C8 1.385, H19 1.078
C8: C7 1.385, N9 1.469, C12 1.385
N9: C8 1.469, O10 1.222, O11 1.221
O10: N9 1.222
O11: N9 1.221
C12: C8 1.385, C13 1.387, H20 1.079
C13: C5 1.397, C12 1.387, H21 1.080

Double bonds: N3=O4, N9=O10
Aromatic bonds: C5:C6, C5:C13, C6:C7, C7:C8, C8:C12, C12:C13

C2 [C@H]: H17, N3, C5 anticlockwise seen from C1

SMILES: C[C@H](N=O)c1ccc([N+](=O)[O-])cc1

---

16
C7H5N3O
N 1.886 -1.369 2.357
C 1.014 -0.871 1.782
C -0.043 -0.249 1.020
N -1.138 0.008 1.749
C -2.164 0.585 1.133
C -2.147 0.927 -0.215
C -1.010 0.654 -0.953
C 0.089 0.048 -0.342
C 1.272 -0.200 -1.253
N 2.384 -0.772 -0.747
O 1.189 0.125 -2.424
H -3.033 0.781 1.747
H -3.006 1.397 -0.670
H -0.933 0.893 -2.003
H 2.496 -1.047 0.211
H 3.143 -0.910 -1.390

Bonds of each atom but hydrogen, with their lengths:
N1: C2 1.157
C2: N1 1.157, C3 1.444
C3: C2 1.444, N4 1.340, C8 1.400
N4: C3 1.340, C5 1.329
C5: N4 1.329, C6 1.391, H12 1.082
C6: C5 1.391, C7 1.383, H13 1.080
C7: C6 1.383, C8 1.396, H14 1.080
C8: C3 1.400, C7 1.396, C9 1.514
C9: C8 1.514, N10 1.349, O11 1.218
N10: C9 1.349, H15 1.003, H16 1.004
O11: C9 1.218

Double bond: C9=O11
Triple bond: N1#C2
Aromatic bonds: C3:N4, C3:C8, N4:C5, C5:C6, C6:C7, C7:C8

SMILES: N#Cc1ncccc1C(N)=O